Enthalpies of homolysis (computed, isolated molecules, 298.15 K, some bonds left out, from a machine-learned potential, ±0.6 kcal/mol):

O=C1NC(c2ccncc2)C1OC(F)(F)F

bond: radicals formed | enthalpy of homolysis (kcal/mol)
C-C: O=C1N[CH]C1OC(F)(F)F + [c]1ccncc1 | 102.4
C-O: O=C1[CH]C(c2ccncc2)N1 + [O]C(F)(F)F | 96.1
C-O: [O]C1C(=O)NC1c1ccncc1 + F[C](F)F | 97.8
C-F: O=C1NC(c2ccncc2)C1O[C](F)F + [F] | 128.0
N-H: O=C1[N]C(c2ccncc2)C1OC(F)(F)F + [H] | 110.2
C-H: O=C1N[C](c2ccncc2)C1OC(F)(F)F + [H] | 87.8
C-H: O=C1NC(c2[c]cncc2)C1OC(F)(F)F + [H] | 113.9
C-H: O=C1NC(c2c[c]ncc2)C1OC(F)(F)F + [H] | 107.8
C-H: O=C1NC(c2ccncc2)[C]1OC(F)(F)F + [H] | 99.2

N#CCC1CCC1c1ccccc1

C-C: [C]#N + [CH2]C1CCC1c1ccccc1 | 121.0
C-C: [CH2]C#N + [CH]1CCC1c1ccccc1 | 86.0
C-C: N#CCC1[CH]CC1 + [c]1ccccc1 | 105.3
C-H: N#C[CH]C1CCC1c1ccccc1 + [H] | 92.2
C-H: N#CC[C]1CCC1c1ccccc1 + [H] | 100.2
C-H: N#CCC1[CH]CC1c1ccccc1 + [H] | 101.3
C-H: N#CCC1C[CH]C1c1ccccc1 + [H] | 100.9
C-H: N#CCC1CC[C]1c1ccccc1 + [H] | 87.8
C-H: N#CCC1CCC1c1[c]cccc1 + [H] | 111.9
C-H: N#CCC1CCC1c1c[c]ccc1 + [H] | 112.6
C-H: N#CCC1CCC1c1cc[c]cc1 + [H] | 113.0

O=C(NCF)NCCl

C-N: O=[C]NCCl + [NH]CF | 95.8
C-N: [NH]C(=O)NCCl + [CH2]F | 97.9
C-F: [CH2]NC(=O)NCCl + [F] | 110.7
C-N: O=[C]NCF + [NH]CCl | 95.7
C-N: [NH]C(=O)NCF + [CH2]Cl | 91.6
C-Cl: [CH2]NC(=O)NCF + [Cl] | 79.5
N-H: O=C([N]CF)NCCl + [H] | 105.8
C-H: O=C(N[CH]F)NCCl + [H] | 100.1
N-H: O=C([N]CCl)NCF + [H] | 106.6
C-H: O=C(N[CH]Cl)NCF + [H] | 96.4

CN(C)COC(=O)C(N)C(C)(C)C

C-N: [CH3] + C[N]COC(=O)C(N)C(C)(C)C | 82.3
C-N: C[N]C + [CH2]OC(=O)C(N)C(C)(C)C | 83.7
C-O: CN(C)C[O] + CC(C)(C)C(N)[C]=O | 99.0
C-C: CN(C)CO[C]=O + CC(C)(C)[CH]N | 84.4
C-N: CN(C)COC(=O)[CH]C(C)(C)C + [NH2] | 81.1
C-C: CN(C)COC(=O)[CH]N + C[C](C)C | 67.8
C-C: C[C](C)C(N)C(=O)OCN(C)C + [CH3] | 86.6
C-H: [CH2]N(C)COC(=O)C(N)C(C)(C)C + [H] | 94.4
C-H: CN(C)[CH]OC(=O)C(N)C(C)(C)C + [H] | 96.0
C-H: CN(C)COC(=O)[C](N)C(C)(C)C + [H] | 84.2
N-H: CN(C)COC(=O)C([NH])C(C)(C)C + [H] | 100.8
C-H: [CH2]C(C)(C)C(N)C(=O)OCN(C)C + [H] | 102.2

CC(=O)ON1CCC(F)C1

C-C: [CH3] + O=[C]ON1CCC(F)C1 | 91.1
C-O: C[C]=O + [O]N1CCC(F)C1 | 64.5
N-O: CC([O])=O + FC1CC[N]C1 | 50.5
C-F: CC(=O)ON1C[CH]CC1 + [F] | 112.3
C-H: [CH2]C(=O)ON1CCC(F)C1 + [H] | 98.8
C-H: CC(=O)ON1C[CH]C(F)C1 + [H] | 99.6
C-H: CC(=O)ON1CC[C](F)C1 + [H] | 99.9
C-H: CC(=O)ON1[CH]C(F)CC1 + [H] | 91.5

C#CCNC(=O)c1cccc(S)c1

C-C: [C]#C + [CH2]NC(=O)c1cccc(S)c1 | 115.9
C-N: C#C[CH2] + [NH]C(=O)c1cccc(S)c1 | 81.3
C-N: C#CC[NH] + O=[C]c1cccc(S)c1 | 96.5
C-C: C#CCN[C]=O + Sc1c[c]ccc1 | 101.5
C-S: C#CCNC(=O)c1c[c]ccc1 + [SH] | 87.9
C-H: [C]#CCNC(=O)c1cccc(S)c1 + [H] | 133.7
C-H: C#C[CH]NC(=O)c1cccc(S)c1 + [H] | 82.0
N-H: C#CC[N]C(=O)c1cccc(S)c1 + [H] | 107.2
C-H: C#CCNC(=O)c1[c]ccc(S)c1 + [H] | 111.7
C-H: C#CCNC(=O)c1c[c]cc(S)c1 + [H] | 113.0
C-H: C#CCNC(=O)c1cc[c]c(S)c1 + [H] | 113.3
S-H: C#CCNC(=O)c1cccc([S])c1 + [H] | 80.8
C-H: C#CCNC(=O)c1[c]c(S)ccc1 + [H] | 111.9

CCNC(=O)OCCN

C-C: [CH3] + [CH2]NC(=O)OCCN | 84.0
C-N: [CH2]C + [NH]C(=O)OCCN | 95.8
C-N: CC[NH] + NCCO[C]=O | 101.2
C-O: CCN[C]=O + NCC[O] | 99.0
C-O: CCNC([O])=O + [CH2]CN | 90.0
C-C: [CH2]OC(=O)NCC + [CH2]N | 82.4
C-N: [CH2]COC(=O)NCC + [NH2] | 86.9
C-H: [CH2]CNC(=O)OCCN + [H] | 102.4
C-H: C[CH]NC(=O)OCCN + [H] | 93.4
N-H: CC[N]C(=O)OCCN + [H] | 107.8
C-H: CCNC(=O)O[CH]CN + [H] | 99.1
C-H: CCNC(=O)OC[CH]N + [H] | 89.1
N-H: CCNC(=O)OCC[NH] + [H] | 100.4